# Isomers (computed, isolated molecules, 298.15 K, from a machine-learned potential, ±0.017 eV)

## C15H25O3PSi

{"isomer": "C[P@](C[Si](C)(C)C)c1ccc(C(=O)[C@H]2CCCCO2)o1", "relative_enthalpy_ev": 0.024}
{"isomer": "C[P@](C[Si](C)(C)C)c1ccc(C(=O)[C@@H]2CCCCO2)o1", "relative_enthalpy_ev": 0.000}

## C8H15N3

{"isomer": "C=C(C)[C@](N)(C#N)CN(C)C", "relative_enthalpy_ev": 0.624}
{"isomer": "CN(C)C1CCN(C#N)CC1", "relative_enthalpy_ev": 0.396}
{"isomer": "C=CC[C@](N)(C#N)CN(C)C", "relative_enthalpy_ev": 0.647}
{"isomer": "CN(C)[C@H]1CCC[C@H]1C=[N+]=[N-]", "relative_enthalpy_ev": 1.500}
{"isomer": "CN(C)[C@H]1CCC[C@H](C#N)N1", "relative_enthalpy_ev": 0.000}
{"isomer": "CC(C)(C)C/C=C/CN=[N+]=[N-]", "relative_enthalpy_ev": 1.411}
{"isomer": "CN(C)N1CCC(C#N)CC1", "relative_enthalpy_ev": 0.860}
{"isomer": "C=C(C)C[C@](N)(C#N)N(C)C", "relative_enthalpy_ev": 0.581}